Bond strengths of O=C(O)CC(O)c1ccccc1 (calculated, gas phase, 298.15 K, ±2 kJ/mol):

| bond | radicals formed | bond dissociation enthalpy (kJ/mol) |
| --- | --- | --- |
| C-C | [CH2]C(=O)O + O[CH]c1ccccc1 | 307 |
| C-H | O=C(O)C[C](O)c1ccccc1 + [H] (hydrogen atom) | 351 |
| C-O | O=C(O)C[CH]c1ccccc1 + [OH] (hydroxyl radical) | 361 |
| C-C | O=[C]O + [CH2]C(O)c1ccccc1 | 402 |
| C-H | O=C(O)[CH]C(O)c1ccccc1 + [H] (hydrogen atom) | 406 |
| C-C | O=C(O)C[CH]O + [c]1ccccc1 (phenyl radical) | 414 |
| O-H | [O]C(CC(=O)O)c1ccccc1 + [H] (hydrogen atom) | 456 |
| C-O | O=[C]CC(O)c1ccccc1 + [OH] (hydroxyl radical) | 462 |
| O-H | [O]C(=O)CC(O)c1ccccc1 + [H] (hydrogen atom) | 466 |
| C-H | O=C(O)CC(O)c1[c]cccc1 + [H] (hydrogen atom) | 469 |
| C-H | O=C(O)CC(O)c1c[c]ccc1 + [H] (hydrogen atom) | 471 |
| C-H | O=C(O)CC(O)c1cc[c]cc1 + [H] (hydrogen atom) | 472 |